# Isomers, calculated (isolated molecules, 298.15 K)

## C15H18ClN3O3S (±4 kJ/mol)

isomer: ΔH relative to the lowest isomer listed (kJ/mol)
C[C@@](c1cccc(Cl)c1)(c1cccc(NN)c1CO)S(N)(=O)=O: 0.0
O=S(=O)(N[C@@H]1CC[C@H]2[C@@H]1NC[C@@H]2C#CCO)c1cnccc1Cl: 148.9

## C5H9N3O2 (±1.9 kJ/mol)

C/N=C(\CC(N)=O)C(N)=O: 0.0
CC(=O)OCCCN=[N+]=[N-]: 224.5

## C11H15NO (±1 kJ/mol)

C=CC[C@@H](C=C)OC/C=C/CC#N: 0.0
C=CC[C@@H](C=C)OC/C=C\CC#N: 11.5

## C5H10F2OS (±1.7 kJ/mol)

OCCCSCC(F)F: 0.0
C[S@@](=O)CCCC(F)F: 36.2

## C8H13OP (±0.8 kJ/mol)

C=C/C=C(\C)C(=O)P(C)C: 0.0
C=C/C=C(/C)C(=O)P(C)C: 7.0

## C11H19F2NO2S2 (±3 kJ/mol)

CCC[C@@]12CCSC[C@@H]1[C@@H](S(N)(=O)=O)[C@@H]2C(F)F: 0.0
OCC[C@@]1(SCN[C@H]2CCOC[C@@H]2C(F)F)CS1: 92.9